Electron affinities of radicals (computed, gas phase, 298.15 K, machine-learned potential, ±2 kJ/mol)

| radical | anion | electron affinity (kJ/mol) |
| --- | --- | --- |
| COCNC(=O)[CH]CN | COCNC(=O)[CH-]CN | 171 |
| COC[N]C(=O)CCN | COC[N-]C(=O)CCN | 291 |